Enthalpies of isomers, computed (isolated molecules, 298.15 K)

**C6H10O2S (±1.7 kJ/mol)**

| isomer | enthalpy above the lowest of these (kJ/mol) |
| --- | --- |
| CS(=O)(=O)/C=C/C1CC1 | 0.0 |
| C=C(C1CC1)S(C)(=O)=O | 3.5 |
| C#CC[C@@H](O)[C@H](O)CS | 6.3 |

**C15H26N2S (±1.2 kJ/mol)**

| isomer | enthalpy above the lowest of these (kJ/mol) |
| --- | --- |
| C(=C/[C@@H]1NCN[C@@H]2CSCCC[C@@H]12)/C1CCCC1 | 0.0 |
| C(=C/[C@@H]1NCN[C@@H]2CSCCC[C@H]12)/C1CCCC1 | 4.8 |
| C(=C/[C@@H]1NCN[C@H]2CSCCC[C@H]12)/C1CCCC1 | 4.8 |
| C(=C/[C@@H]1NCN[C@H]2CSCCC[C@@H]12)/C1CCCC1 | 9.0 |

**C9H7F3O3 (±3 kJ/mol)**

| isomer | enthalpy above the lowest of these (kJ/mol) |
| --- | --- |
| O=C1OC[C@@H](c2ccco2)[C@@H]1C(F)(F)F | 0.0 |
| O=C[C@@H](/C=C\OC(F)(F)F)c1ccco1 | 126.7 |

**C7H12O (±0.8 kJ/mol)**

| isomer | enthalpy above the lowest of these (kJ/mol) |
| --- | --- |
| C=CCC/C=C/OC | 0.0 |
| C=CCC/C=C\OC | 6.3 |

**C4H2FN3 (±1.5 kJ/mol)**

| isomer | enthalpy above the lowest of these (kJ/mol) |
| --- | --- |
| N#Cc1c[nH]c(F)n1 | 0.0 |
| N#Cc1nc(F)c[nH]1 | 13.2 |
| N#Cc1cc(F)n[nH]1 | 56.7 |
| N#Cc1cc(F)[nH]n1 | 67.0 |
| N#Cn1cnc(F)c1 | 72.4 |
| C#Cc1nc(F)n[nH]1 | 163.9 |

**C14H17F3O3 (±4 kJ/mol)**

| isomer | enthalpy above the lowest of these (kJ/mol) |
| --- | --- |
| CC[C@@](O)(CO)c1cc2c(cc1OC(F)(F)F)CCC2 | 0.0 |
| COC(=O)c1cc(C(F)(F)OC)c(C)c(C(C)C)c1F | 26.6 |